**Reaction thermochemistry, computed (isolated molecules, 298.15 K, from a machine-learned potential, ±0.4 kcal/mol)**

| reaction | ΔH (kcal/mol) |
| --- | --- |
| FC=CC[SiH3] + BrBr → FC(Br)C(Br)C[SiH3] | -26.3 |
| FC=CC[SiH3] + ClCl → FC=CC([SiH3])Cl + Cl | -26.0 |
| FC=CC[SiH3] + Br → FCC(Br)C[SiH3] | -15.7 |
| FC=CC[SiH3] + C=CC=C → FC1CC=CCC1C[SiH3] | -41.4 |
| FC=CC[SiH3] + Cl → FCC(Cl)C[SiH3] | -13.7 |
| FC=CC[SiH3] + [H][H] → FCCC[SiH3] | -27.8 |
| FC=CC[SiH3] + O → OC(CF)C[SiH3] | -10.7 |
| FC=CC[SiH3] + O → OC(F)CC[SiH3] | -18.1 |